## Calculated electron affinities of radicals (gas phase, 298.15 K, ±1.9 kJ/mol)

radical             anion                electron affinity (kJ/mol)
[O]c1cc[nH]c(=O)c1  O=c1cc([O-])cc[nH]1  286
O=C1C=C(O)C=C[N]1   O=c1cc(O)cc[n-]1     271